# Conformers, computed (isolated molecules, atoms numbered as in the SMILES, hydrogens last, from a machine-learned potential, ±0.4 kJ/mol)

## CC(=O)CC[C@@H](F)C(F)(F)F

conformer  shape                                                                    energy above the lowest (kJ/mol)
1          C1-C2-C4-C5 -179°; C2-C4-C5-C6 70°; C4-C5-C6-F7 59°; C5-C6-C8-F9 62°     0.0
2          C1-C2-C4-C5 169°; C2-C4-C5-C6 -59°; C4-C5-C6-F7 -175°; C5-C6-C8-F9 -47°  4.3
3          C1-C2-C4-C5 175°; C2-C4-C5-C6 179°; C4-C5-C6-F7 60°; C5-C6-C8-F9 -57°    4.5

## CC(=O)N[C@@H](F)CB(O)O

conformer  shape                                                                                                                      energy above the lowest (kJ/mol)
1          C1-C2-N4-C5 -171°; C2-N4-C5-F6 132°; N4-C5-C7-B8 69°; C5-C7-B8-O9 5°; C7-B8-O9-H18 -6°; hydrogen bond O9-H···O3 1.82 Å     0.0
2          C1-C2-N4-C5 -177°; C2-N4-C5-F6 92°; N4-C5-C7-B8 -60°; C5-C7-B8-O9 -136°; C7-B8-O9-H18 5°; hydrogen bond N4-H···O10 2.09 Å  9.0
3          C1-C2-N4-C5 -171°; C2-N4-C5-F6 131°; N4-C5-C7-B8 69°; C5-C7-B8-O9 4°; C7-B8-O9-H18 -5°; hydrogen bond O9-H···O3 1.84 Å     12.8

## CC(=O)N[C@@H](F)CCO

conformer  shape                                                                                                                      energy above the lowest (kJ/mol)
1          C1-C2-N4-C5 -175°; C2-N4-C5-F6 141°; N4-C5-C7-C8 62°; C5-C7-C8-O9 58°; C7-C8-O9-H19 -80°; hydrogen bond O9-H···O3 1.95 Å   0.0
2          C1-C2-N4-C5 -176°; C2-N4-C5-F6 89°; N4-C5-C7-C8 -65°; C5-C7-C8-O9 67°; C7-C8-O9-H19 -177°; hydrogen bond N4-H···O9 2.06 Å  0.3
3          C1-C2-N4-C5 -174°; C2-N4-C5-F6 87°; N4-C5-C7-C8 -65°; C5-C7-C8-O9 67°; C7-C8-O9-H19 -177°; hydrogen bond N4-H···O9 2.06 Å  0.3
4          C1-C2-N4-C5 176°; C2-N4-C5-F6 90°; N4-C5-C7-C8 53°; C5-C7-C8-O9 -80°; C7-C8-O9-H19 177°; hydrogen bond N4-H···O9 2.26 Å    9.6
5          C1-C2-N4-C5 12°; C2-N4-C5-F6 73°; N4-C5-C7-C8 -174°; C5-C7-C8-O9 77°; C7-C8-O9-H19 -55°                                    11.5

## CC(=O)N[C@@H](F)COc1ccccc1

conformer  shape                                                                                     energy above the lowest (kJ/mol)
1          C1-C2-N4-C5 -178°; C2-N4-C5-F6 97°; N4-C5-C7-O8 65°; C5-C7-O8-C9 178°; C7-O8-C9-C10 4°    0.0
2          C1-C2-N4-C5 14°; C2-N4-C5-F6 73°; N4-C5-C7-O8 -49°; C5-C7-O8-C9 -179°; C7-O8-C9-C10 179°  0.8
3          C1-C2-N4-C5 -178°; C2-N4-C5-F6 96°; N4-C5-C7-O8 57°; C5-C7-O8-C9 78°; C7-O8-C9-C10 1°     2.6
4          C1-C2-N4-C5 13°; C2-N4-C5-F6 72°; N4-C5-C7-O8 -43°; C5-C7-O8-C9 -101°; C7-O8-C9-C10 20°   4.9

## CC(=O)N[C@@H](F)Cc1ccc(Cl)cc1

conformer  shape                                                                   energy above the lowest (kJ/mol)
1          C1-C2-N4-C5 -171°; C2-N4-C5-F6 87°; N4-C5-C7-C8 -52°; C5-C7-C8-C9 -78°  0.0
2          C1-C2-N4-C5 -176°; C2-N4-C5-F6 91°; N4-C5-C7-C8 -52°; C5-C7-C8-C9 -77°  0.4
3          C1-C2-N4-C5 14°; C2-N4-C5-F6 73°; N4-C5-C7-C8 -52°; C5-C7-C8-C9 -75°    5.8
4          C1-C2-N4-C5 14°; C2-N4-C5-F6 78°; N4-C5-C7-C8 74°; C5-C7-C8-C9 91°      9.2
5          C1-C2-N4-C5 14°; C2-N4-C5-F6 73°; N4-C5-C7-C8 177°; C5-C7-C8-C9 81°     9.4

## CC(=O)NC[C@@H](C)F

conformer  shape                                                  energy above the lowest (kJ/mol)
1          C1-C2-N4-C5 174°; C2-N4-C5-C6 -85°; N4-C5-C6-C7 179°   0.0
2          C1-C2-N4-C5 172°; C2-N4-C5-C6 -83°; N4-C5-C6-C7 179°   0.1
3          C1-C2-N4-C5 -179°; C2-N4-C5-C6 103°; N4-C5-C6-C7 -59°  0.3
4          C1-C2-N4-C5 -176°; C2-N4-C5-C6 99°; N4-C5-C6-C7 -58°   0.3
5          C1-C2-N4-C5 -177°; C2-N4-C5-C6 -99°; N4-C5-C6-C7 70°   7.5